**Computed reaction energies (gas phase, 298.15 K, ±0.02 to 0.05 eV)**

reaction: type; ΔH (eV); Gibbs energy of reaction (eV)
COC(Cc1ccco1)=NCc1ccccc1 + ClCl -> COC(Cc1occc1Cl)=NCc1ccccc1 + Cl: chlorination of the aromatic ring; -1.237; -1.191
COC(Cc1ccco1)=NCc1ccccc1 + O[N+](=O)[O-] -> COC(Cc1ccco1)=NCc1ccc([N+](=O)[O-])cc1 + O: nitration of the aromatic ring with nitric acid; -1.322; -1.264
COC(Cc1ccco1)=NCc1ccccc1 + [H][H] -> COC(Cc1ccco1)NCc1ccccc1: hydrogenation of the C=N bond; -0.602; -0.245
COC(Cc1ccco1)=NCc1ccccc1 + C -> COC(C)=NCc1ccccc1 + Cc1ccco1: exchange of groups with methane; 0.068; -0.088
COC(Cc1ccco1)=NCc1ccco1 + C -> CCc1ccco1 + COC=NCc1ccco1: exchange of groups with methane; 0.271; 0.113
COC(Cc1ccco1)=NCc1ccco1 + O[N+](=O)[O-] -> COC(Cc1cc([N+](=O)[O-])co1)=NCc1ccco1 + O: nitration of the aromatic ring with nitric acid; -1.251; -1.162
COC(Cc1ccco1)=NCc1ccco1 + ClCl -> COC(=NCc1ccco1)C(Cl)c1ccco1 + Cl: chlorination of a saturated carbon; -1.053; -1.031
COC(Cc1ccco1)=NCc1ccco1 + C -> CN=C(Cc1ccco1)OC + Cc1ccco1: exchange of groups with methane; 0.153; -0.012
COC(Cc1ccncc1)=NCCl + C -> COC(C)=NCCl + Cc1ccncc1: exchange of groups with methane; 0.056; -0.111
COC(Cc1ccncc1)=NCCl + ClCl -> COC(Cc1ccnc(Cl)c1)=NCCl + Cl: chlorination of the aromatic ring; -1.331; -1.297
COC(Cc1ccncc1)=NCCl + ClCl -> COC(Cc1ccncc1Cl)=NCCl + Cl: chlorination of the aromatic ring; -1.266; -1.233
COC(Cc1ccncc1)=NCCl + O -> COC(Cc1ccncc1)=NCO + Cl: exchange of chlorine for hydroxyl; 0.143; 0.164
COCC(=NCC(F)(F)F)OC + [H][H] -> COCC(NCC(F)(F)F)OC: hydrogenation of the C=N bond; -0.612; -0.249
COCC(=NCC(F)(F)F)OC + C -> CCOC + COC=NCC(F)(F)F: exchange of groups with methane; 0.183; 0.068
COCC(=NCC(F)(F)F)OC + ClCl -> COCC(=NCC(F)(F)F)OCCl + Cl: chlorination of a saturated carbon; -1.195; -1.168
COCC(=NCC(F)(F)F)OC + C -> CCN=C(COC)OC + FC(F)F: exchange of groups with methane; 0.371; 0.296
COCC(=NCc1ccncc1)OC + ClCl -> COCC(=NCc1ccnc(Cl)c1)OC + Cl: chlorination of the aromatic ring; -1.362; -1.323
COCC(=NCc1ccncc1)OC + C -> CN=C(COC)OC + Cc1ccncc1: exchange of groups with methane; 0.200; 0.038
COCC(=NCc1ccncc1)OC + ClCl -> COCC(=NCc1ccncc1Cl)OC + Cl: chlorination of the aromatic ring; -1.227; -1.191
COCC(=NCc1ccncc1)OC + O[N+](=O)[O-] -> COCC(=NCc1ccnc([N+](=O)[O-])c1)OC + O: nitration of the aromatic ring with nitric acid; -1.263; -1.209
COCCC(=NCC(C)C)OC + C -> CC + CCCN=C(CCOC)OC: exchange of groups with methane; 0.202; 0.155
COCCC(=NCC(C)C)OC + C -> CC(C)C + CN=C(CCOC)OC: exchange of groups with methane; 0.219; 0.130
COCCC(=NCC(C)C)OC + ClCl -> COC(CC(Cl)OC)=NCC(C)C + Cl: chlorination of a saturated carbon; -1.501; -1.464
COCCC(=NCC(C)C)OC + [H][H] -> COCCC(NCC(C)C)OC: hydrogenation of the C=N bond; -0.510; -0.142
COCCC(=NCc1ccc(C)cc1)OC + C -> CN=C(CCOC)OC + Cc1ccc(C)cc1: exchange of groups with methane; 0.180; 0.026
COCCC(=NCc1ccc(C)cc1)OC + O[N+](=O)[O-] -> COCCC(=NCc1ccc(C)c([N+](=O)[O-])c1)OC + O: nitration of the aromatic ring with nitric acid; -1.286; -1.173
COCCC(=NCc1ccc(C)cc1)OC + ClCl -> COCC(Cl)C(=NCc1ccc(C)cc1)OC + Cl: chlorination of a saturated carbon; -1.142; -1.111
COCCC(=NCc1ccc(C)cc1)OC + ClCl -> COCCC(=NCc1ccc(C)c(Cl)c1)OC + Cl: chlorination of the aromatic ring; -1.330; -1.268
COCCN=C(CCC#N)OC + C -> CCOC + CN=C(CCC#N)OC: exchange of groups with methane; 0.267; 0.107
COCCN=C(CCC#N)OC + O -> COCCN=C(CCC(N)=O)OC: addition of water to the C≡N bond; -0.732; -0.258
COCCN=C(CCC#N)OC + ClCl -> COC(CCC#N)=NCC(Cl)OC + Cl: chlorination of a saturated carbon; -1.462; -1.457
COCCN=C(CCC#N)OC + [H][H] -> COCCNC(CCC#N)OC: hydrogenation of the C=N bond; -0.524; -0.174
COCCN=C(COC(C)=O)OC + [H][H] -> COCCNC(COC(C)=O)OC: hydrogenation of the C=N bond; -0.617; -0.270
COCCN=C(COC(C)=O)OC + O -> CC(=O)O + COCCN=C(CO)OC: hydrolysis of the C(=O)-O bond; 0.088; -0.008
COCCN=C(COC(C)=O)OC + ClCl -> COCCN=C(COC(=O)CCl)OC + Cl: chlorination of a saturated carbon; -1.008; -0.972
COCCN=C(COC(C)=O)OC + ClCl -> COCCN=C(OC)C(Cl)OC(C)=O + Cl: chlorination of a saturated carbon; -1.119; -1.078
COCCN=C(Cc1ccco1)OC + ClCl -> COCCN=C(OC)C(Cl)c1ccco1 + Cl: chlorination of a saturated carbon; -1.076; -1.036
COCCN=C(Cc1ccco1)OC + ClCl -> COC(Cc1ccco1)=NCCOCCl + Cl: chlorination of a saturated carbon; -1.371; -1.300
COCCN=C(Cc1ccco1)OC + ClCl -> COCCN=C(Cc1ccc(Cl)o1)OC + Cl: chlorination of the aromatic ring; -1.148; -1.118
COCCN=C(Cc1ccco1)OC + O[N+](=O)[O-] -> COCCN=C(Cc1ccc([N+](=O)[O-])o1)OC + O: nitration of the aromatic ring with nitric acid; -1.111; -1.031
COCN=C(C)OC + ClCl -> COCN=C(C)OCCl + Cl: chlorination of a saturated carbon; -1.277; -1.242
COCN=C(C)OC + ClCl -> COC(C)=NC(Cl)OC + Cl: chlorination of a saturated carbon; -1.530; -1.496
COCN=C(C)OC + [H][H] -> COCNC(C)OC: hydrogenation of the C=N bond; -0.628; -0.234
COCN=C(C)OC + C -> CC + COC=NCOC: exchange of groups with methane; 0.308; 0.287
C#CCCC(O)[Si](C)(C)C + C -> C#CCCC + C[Si](C)(C)CO: exchange of groups with methane; 0.256; 0.132
C#CCCC(O)[Si](C)(C)C + C -> C#CCC + CC(O)[Si](C)(C)C: exchange of groups with methane; 0.156; 0.049
C#CCCC(O)[Si](C)(C)C + [H][H] -> C=CCCC(O)[Si](C)(C)C: hydrogenation of the C#C bond to C=C; -1.688; -1.314
C#CCCC(O)[Si](C)(C)C + ClCl -> C#CC(Cl)CC(O)[Si](C)(C)C + Cl: chlorination of a saturated carbon; -1.178; -1.159